Conformers (computed, isolated molecules, atoms numbered as in the SMILES, hydrogens last, machine-learned potential, ±0.1 kcal/mol)

CS(=O)(=O)c1nccc(-c2ccccc2)n1:

conformer: shape | energy above the lowest (kcal/mol)
1: C1-S2-C5-N6 7°; C8-C9-C10-C11 19° | 0.00
2: C1-S2-C5-N6 -179°; C8-C9-C10-C11 -1° | 0.86

O=C(CC1CC1)C1CCCCCC1:

1: O1-C2-C3-C4 -14°; C2-C3-C4-C5 -160°; O1-C2-C7-C8 98° | 0.00
2: O1-C2-C3-C4 -90°; C2-C3-C4-C5 -160°; O1-C2-C7-C8 25° | 0.09
3: O1-C2-C3-C4 -85°; C2-C3-C4-C5 -88°; O1-C2-C7-C8 -100° | 0.44
4: O1-C2-C3-C4 113°; C2-C3-C4-C5 -146°; O1-C2-C7-C8 63° | 0.48
5: O1-C2-C3-C4 -41°; C2-C3-C4-C5 -161°; O1-C2-C7-C8 -115° | 0.76

NC[C@H](S)C=O:

1: H7-N1-C2-C3 -163°; N1-C2-C3-S4 58°; C2-C3-S4-H12 -44°; C2-C3-C5-O6 1° | 0.00
2: H7-N1-C2-C3 60°; N1-C2-C3-S4 -176°; C2-C3-S4-H12 -62°; C2-C3-C5-O6 11° | 1.34
3: H7-N1-C2-C3 -176°; N1-C2-C3-S4 -65°; C2-C3-S4-H12 -66°; C2-C3-C5-O6 8° | 1.53
4: H7-N1-C2-C3 57°; N1-C2-C3-S4 58°; C2-C3-S4-H12 -68°; C2-C3-C5-O6 6° | 1.54
5: H7-N1-C2-C3 -77°; N1-C2-C3-S4 -178°; C2-C3-S4-H12 159°; C2-C3-C5-O6 6° | 2.57

13
NC[C@H](S)C=O conformer 1, 0.00 kcal/mol
N 0.732 1.094 -0.842
C 0.088 -0.205 -0.994
C -0.671 -0.579 0.272
S -1.939 0.642 0.727
C 0.238 -0.767 1.463
O 1.437 -0.624 1.422
H 0.991 1.468 -1.742
H 1.574 0.992 -0.292
H -0.624 -0.147 -1.815
H 0.795 -1.013 -1.211
H -1.218 -1.513 0.123
H -1.128 1.683 0.486
H -0.274 -1.032 2.403

13
NC[C@H](S)C=O conformer 2, 1.34 kcal/mol
N -0.014 -0.605 1.835
C -0.530 -0.745 0.485
C -0.355 0.483 -0.402
S -1.122 0.300 -2.043
C 1.088 0.851 -0.648
O 2.017 0.138 -0.352
H -0.463 0.156 2.326
H 0.980 -0.426 1.816
H -1.590 -0.989 0.529
H -0.024 -1.587 0.013
H -0.864 1.351 0.026
H -0.370 -0.741 -2.423
H 1.248 1.813 -1.162

13
NC[C@H](S)C=O conformer 3, 1.53 kcal/mol
N 1.180 0.432 1.526
C -0.093 0.367 0.822
C 0.019 -0.597 -0.342
S 1.179 -0.043 -1.634
C -1.296 -0.880 -1.022
O -2.317 -0.287 -0.772
H 1.099 1.021 2.343
H 1.882 0.849 0.927
H -0.460 1.329 0.449
H -0.851 -0.018 1.505
H 0.452 -1.540 -0.002
H 0.465 1.029 -2.002
H -1.260 -1.661 -1.800

13
NC[C@H](S)C=O conformer 4, 1.54 kcal/mol
N -0.365 -1.124 -1.293
C -0.353 0.302 -1.042
C 0.263 0.766 0.280
S 1.991 0.261 0.535
C -0.517 0.329 1.497
O -1.473 -0.406 1.449
H -0.843 -1.611 -0.549
H 0.574 -1.489 -1.371
H 0.180 0.794 -1.856
H -1.384 0.659 -1.062
H 0.318 1.859 0.303
H 1.743 -1.049 0.648
H -0.135 0.709 2.460

CC(=O)NC[C@H](Br)C(N)=O:

1: C1-C2-N4-C5 -176°; C2-N4-C5-C6 81°; N4-C5-C6-Br7 -173°; C5-C6-C8-N9 178°; C6-C8-N9-H18 -174° | 0.00
2: C1-C2-N4-C5 -174°; C2-N4-C5-C6 77°; N4-C5-C6-Br7 -174°; C5-C6-C8-N9 -178°; C6-C8-N9-H18 -173° | 0.00
3: C1-C2-N4-C5 -177°; C2-N4-C5-C6 79°; N4-C5-C6-Br7 -175°; C5-C6-C8-N9 -176°; C6-C8-N9-H18 -19° | 0.03
4: C1-C2-N4-C5 175°; C2-N4-C5-C6 -67°; N4-C5-C6-Br7 -60°; C5-C6-C8-N9 -169°; C6-C8-N9-H18 -18° | 1.91

19
CC(=O)NC[C@H](Br)C(N)=O conformer 1, 0.00 kcal/mol
C -1.590 -2.302 -1.236
C -0.279 -1.780 -0.705
O 0.786 -2.013 -1.252
N -0.358 -1.061 0.448
C 0.822 -0.446 1.006
C 1.121 0.872 0.311
Br 2.844 1.551 0.932
C 0.032 1.909 0.562
N 0.237 3.128 0.011
O -0.986 1.615 1.163
H -1.652 -3.366 -1.015
H -2.451 -1.803 -0.797
H -1.602 -2.181 -2.315
H -1.244 -0.686 0.738
H 1.661 -1.120 0.858
H 0.671 -0.277 2.069
H 1.249 0.711 -0.758
H -0.425 3.847 0.241
H 1.164 3.403 -0.260

19
CC(=O)NC[C@H](Br)C(N)=O conformer 2, 0.00 kcal/mol
C -2.394 0.753 -1.680
C -1.481 -0.321 -1.146
O -1.028 -1.204 -1.855
N -1.202 -0.250 0.185
C -0.247 -1.155 0.777
C 1.174 -0.725 0.457
Br 2.420 -2.076 1.119
C 1.516 0.625 1.075
N 2.756 1.096 0.802
O 0.690 1.255 1.711
H -1.838 1.358 -2.393
H -3.211 0.276 -2.214
H -2.796 1.394 -0.899
H -1.386 0.605 0.680
H -0.395 -1.170 1.854
H -0.414 -2.149 0.371
H 1.324 -0.702 -0.620
H 3.041 1.931 1.281
H 3.470 0.461 0.494

19
CC(=O)NC[C@H](Br)C(N)=O conformer 3, 0.03 kcal/mol
C -2.508 1.666 0.316
C -1.132 1.503 -0.276
O -0.323 2.414 -0.323
N -0.866 0.275 -0.802
C 0.443 -0.024 -1.333
C 1.412 -0.342 -0.209
Br 3.206 -0.577 -0.944
C 1.011 -1.605 0.544
N 1.772 -1.907 1.624
O 0.030 -2.249 0.221
H -2.459 2.391 1.123
H -3.176 2.053 -0.452
H -2.916 0.727 0.684
H -1.441 -0.508 -0.545
H 0.804 0.845 -1.876
H 0.368 -0.873 -2.007
H 1.491 0.503 0.471
H 2.686 -1.503 1.717
H 1.599 -2.791 2.068

19
CC(=O)NC[C@H](Br)C(N)=O conformer 4, 1.91 kcal/mol
C 1.159 3.035 -0.677
C 1.108 1.606 -0.200
O 1.934 0.774 -0.539
N 0.079 1.291 0.631
C -0.125 -0.069 1.069
C -0.527 -1.000 -0.059
Br -2.201 -0.399 -0.877
C -0.721 -2.424 0.442
N -0.849 -3.363 -0.530
O -0.703 -2.685 1.627
H 0.473 3.687 -0.140
H 0.912 3.054 -1.737
H 2.175 3.401 -0.563
H -0.652 1.962 0.773
H 0.806 -0.453 1.484
H -0.876 -0.085 1.854
H 0.206 -0.962 -0.860
H -1.088 -3.083 -1.463
H -1.110 -4.287 -0.235

C#CCC(C)(C)[C@H]1CO[C@@H](N(C)c2nccs2)[C@@H](N)C1:

1: C2-C3-C4-C5 178°; C3-C4-C7-C8 48°; O9-C10-N11-C12 32°; C10-N11-C13-N14 6°; C10-C18-N19-H40 -62° | 0.00
2: C2-C3-C4-C5 -162°; C3-C4-C7-C8 -46°; O9-C10-N11-C12 20°; C10-N11-C13-N14 -11°; C10-C18-N19-H40 -178°; C4 on C7 axial; N11 on C10 equatorial; N19 on C18 axial | 1.32
3: C2-C3-C4-C5 60°; C3-C4-C7-C8 171°; O9-C10-N11-C12 22°; C10-N11-C13-N14 -16°; C10-C18-N19-H40 -64° | 1.38
4: C2-C3-C4-C5 -178°; C3-C4-C7-C8 -172°; O9-C10-N11-C12 34°; C10-N11-C13-N14 3°; C10-C18-N19-H40 -73° | 2.06
5: C2-C3-C4-C5 -57°; C3-C4-C7-C8 69°; O9-C10-N11-C12 -82°; C10-N11-C13-N14 34°; C10-C18-N19-H40 -54°; hydrogen bond N19-H···N14 2.21 Å | 2.16

CC(=O)N[C@H](C[Si](C)(C)C)N=O:

1: C1-C2-N4-C5 -169°; C2-N4-C5-C6 -113°; N4-C5-C6-Si7 69°; C5-C6-Si7-C8 174°; N4-C5-N11-O12 14° | 0.00
2: C1-C2-N4-C5 -176°; C2-N4-C5-C6 -81°; N4-C5-C6-Si7 178°; C5-C6-Si7-C8 85°; N4-C5-N11-O12 7° | 1.26
3: C1-C2-N4-C5 -176°; C2-N4-C5-C6 -116°; N4-C5-C6-Si7 67°; C5-C6-Si7-C8 -68°; N4-C5-N11-O12 -152° | 1.56
4: C1-C2-N4-C5 -177°; C2-N4-C5-C6 -72°; N4-C5-C6-Si7 -45°; C5-C6-Si7-C8 -49°; N4-C5-N11-O12 0° | 1.63
5: C1-C2-N4-C5 10°; C2-N4-C5-C6 -163°; N4-C5-C6-Si7 61°; C5-C6-Si7-C8 162°; N4-C5-N11-O12 -138° | 3.04